Computed bonds broken and formed (gas phase, 298.15 K, bond dissociation enthalpies in kJ/mol, ±1.9 kJ/mol):

CN(C)CC=CN + C -> CCC=CN + CNC; broken C-N in CN(C)CC=CN 269.4, C-H in C 438.0; formed C-C in CCC=CN 298.6, N-H in CNC 392.6; ΔH 707.4 - 691.2 = 16.2 kJ/mol